**Conformers, computed (isolated molecules, atoms numbered as in the SMILES, hydrogens last, ±0.1 kcal/mol)**

C#CCCOC(=S)Cc1ccc(C#N)cc1:

conformer: shape | energy above the lowest (kcal/mol)
- 1: C2-C3-C4-O5 -64°; C3-C4-O5-C6 175°; C4-O5-C6-S7 4°; O5-C6-C8-C9 77°; C6-C8-C9-C10 97° | 0.00
- 2: C2-C3-C4-O5 -64°; C3-C4-O5-C6 171°; C4-O5-C6-S7 4°; O5-C6-C8-C9 72°; C6-C8-C9-C10 92° | 0.04
- 3: C2-C3-C4-O5 63°; C3-C4-O5-C6 84°; C4-O5-C6-S7 4°; O5-C6-C8-C9 85°; C6-C8-C9-C10 99° | 0.15
- 4: C2-C3-C4-O5 64°; C3-C4-O5-C6 -180°; C4-O5-C6-S7 1°; O5-C6-C8-C9 76°; C6-C8-C9-C10 89° | 0.45
- 5: C2-C3-C4-O5 178°; C3-C4-O5-C6 179°; C4-O5-C6-S7 1°; O5-C6-C8-C9 78°; C6-C8-C9-C10 90° | 0.51

CCc1cc(-c2ccc(OC)cc2)no1:

- 1: C1-C2-C3-C4 -2°; C4-C5-C6-C7 -167°; C8-C9-O10-C11 180° | 0.00
- 2: C1-C2-C3-C4 -115°; C4-C5-C6-C7 -10°; C8-C9-O10-C11 179° | 0.12
- 3: C1-C2-C3-C4 114°; C4-C5-C6-C7 -8°; C8-C9-O10-C11 -1° | 0.12
- 4: C1-C2-C3-C4 -118°; C4-C5-C6-C7 166°; C8-C9-O10-C11 -180° | 0.15

NNc1ccc(CC=O)c(F)c1:

- 1: H13-N1-N2-C3 83°; N1-N2-C3-C4 159°; C5-C6-C7-C8 -97°; C6-C7-C8-O9 126° | 0.00
- 2: H13-N1-N2-C3 84°; N1-N2-C3-C4 159°; C5-C6-C7-C8 94°; C6-C7-C8-O9 -127° | 0.02
- 3: H13-N1-N2-C3 93°; N1-N2-C3-C4 22°; C5-C6-C7-C8 -98°; C6-C7-C8-O9 126° | 0.97
- 4: H13-N1-N2-C3 94°; N1-N2-C3-C4 21°; C5-C6-C7-C8 96°; C6-C7-C8-O9 -128° | 1.01

O=[N+]([O-])c1ccc(O)s1:

- 1: O1-N2-C4-C5 -1°; C6-C7-O8-H12 -1° | 0.00
- 2: O1-N2-C4-C5 0°; C6-C7-O8-H12 178° | 0.33

N#Cc1cccc(C(=O)N2C[C@@H](C#N)CCC[C@@H]2N)c1:

- 1: C6-C7-C8-O9 77°; C7-C8-N10-C11 -4°; C17-C18-N19-H34 47° | 0.00
- 2: C6-C7-C8-O9 55°; C7-C8-N10-C11 -174°; C17-C18-N19-H34 47° | 0.85
- 3: C6-C7-C8-O9 135°; C7-C8-N10-C11 -27°; C17-C18-N19-H34 48° | 1.26
- 4: C6-C7-C8-O9 -57°; C7-C8-N10-C11 -172°; C17-C18-N19-H34 -60° | 1.51
- 5: C6-C7-C8-O9 94°; C7-C8-N10-C11 -173°; C17-C18-N19-H34 -53° | 2.41

N#Cc1cccc(C(=O)N2C[C@@H](C#N)CCC[C@H]2N)c1:

- 1: C6-C7-C8-O9 42°; C7-C8-N10-C11 27°; C17-C18-N19-H34 -164° | 0.00
- 2: C6-C7-C8-O9 47°; C7-C8-N10-C11 -176°; C17-C18-N19-H34 55° | 0.47
- 3: C6-C7-C8-O9 45°; C7-C8-N10-C11 29°; C17-C18-N19-H34 66°; hydrogen bond N19-H···O9 2.18 Å | 0.79